Enthalpies of isomers of C13H16F3NO6S (computed, gas phase, 298.15 K, from a machine-learned potential, ±0.3 kcal/mol)

isomer: enthalpy above the lowest of these (kcal/mol)
C=C[C@@H]1C[C@@H](S(N)(=O)=O)C[C@]2(C(=O)O)C[C@@](C=O)(OC(F)(F)F)[C@H]12: 0.0
C=C[C@@H]1C[C@@H](S(N)(=O)=O)C[C@]2(C(=O)O)C[C@@](C=O)(OC(F)(F)F)[C@@H]12: 15.7
C=C[C@@H]1C[C@H](S(N)(=O)=O)C[C@@]2(C(=O)O)C[C@@](C=O)(OC(F)(F)F)[C@H]12: 16.6